## Geometry and vibrations, calculated (isolated molecules, Å, at the energy minimum)

### CS[C@H]1NCC[C@H]1Cl, C5H10ClNS

Vibrational wavenumbers, cm⁻¹: 60, 80, 116, 144, 164, 219, 293, 356, 412, 609, 694, 737, 752, 796, 837, 903, 912, 979, 985, 992, 1008, 1034, 1088, 1146, 1185, 1235, 1252, 1277, 1304, 1315, 1337, 1357, 1366, 1462, 1476, 1489, 1494, 1524, 3008, 3050, 3057, 3068, 3111, 3135, 3138, 3140, 3155, 3520
Zero-point energy: 4.077 eV
Entropy at 298.15 K (vibrations below 60 cm^-1 counted as 60): 399.5 J/(mol K)
Rotational constants (GHz): 2.138, 1.126, 0.846

18
CS[C@H]1NCC[C@H]1Cl
C 0.057 1.829 2.378
C -1.123 -0.867 -0.523
H 1.714 -1.536 -1.447
C -0.324 0.174 0.260
C 1.112 -0.631 -1.416
H 1.371 -0.832 0.607
N 1.079 -0.104 -0.034
C -0.353 -0.905 -1.833
H -0.483 -1.845 -2.362
H 1.116 1.816 2.134
S -0.692 0.228 2.014
H -0.069 2.000 3.444
H -0.725 -0.101 -2.469
Cl -1.038 -2.467 0.288
H -0.445 2.622 1.829
H 1.568 0.098 -2.084
H -0.589 1.149 -0.165
H -2.177 -0.627 -0.619

### CS[C@H]1NCC[C@@H]1N, C5H12N2S

Vibrational wavenumbers, cm⁻¹: 37, 93, 125, 156, 199, 229, 281, 366, 386, 448, 551, 609, 727, 775, 807, 862, 890, 933, 956, 972, 987, 1019, 1051, 1103, 1152, 1171, 1180, 1213, 1260, 1290, 1304, 1335, 1348, 1357, 1372, 1422, 1436, 1478, 1498, 1502, 1541, 1662, 2945, 3028, 3046, 3050, 3063, 3076, 3125, 3141, 3153, 3481, 3566, 3568
Zero-point energy: 4.793 eV
Entropy at 298.15 K (vibrations below 60 cm^-1 counted as 60): 396.2 J/(mol K)
Rotational constants (GHz): 2.467, 1.364, 1.061

20
CS[C@H]1NCC[C@@H]1N
S -0.199 2.289 0.121
C -0.684 0.556 -0.010
H 1.767 3.224 -0.786
C -0.601 -1.453 -1.256
C 1.485 2.209 -0.517
C -0.313 -1.765 0.223
H 1.195 -0.274 0.566
H 2.182 1.832 0.227
H 0.155 -1.881 -1.913
H -1.569 -1.859 -1.556
H -0.961 -0.547 2.512
H 1.499 1.580 -1.403
C 0.144 -0.435 0.813
N 0.003 -0.377 2.251
H 0.233 0.554 2.579
H -1.254 0.398 -1.979
H -1.228 -2.073 0.733
H -1.712 0.556 0.385
H 0.421 -2.554 0.358
N -0.562 0.020 -1.350

### CS[C@H]1NCC[C@H]1N[C@H]1C[C@H](/C=N/c2ccccc2)CCO1, C17H25N3OS

Vibrational wavenumbers, cm⁻¹: 12, 20, 25, 52, 57, 65, 78, 88, 104, 118, 143, 158, 165, 215, 238, 248, 253, 288, 295, 317, 345, 362, 416, 421, 462, 490, 512, 527, 536, 576, 604, 623, 626, 638, 688, 708, 725, 738, 765, 779, 811, 822, 834, 849, 864, 881, 915, 920, 930, 948, 954, 979, 984, 985, 990, 1000, 1002, 1017, 1020, 1038, 1046, 1051, 1063, 1097, 1104, 1129, 1134, 1145, 1150, 1171, 1188, 1190, 1207, 1217, 1225, 1236, 1243, 1258, 1266, 1268, 1288, 1298, 1310, 1316, 1327, 1337, 1347, 1350, 1355, 1360, 1375, 1380, 1389, 1410, 1420, 1431, 1448, 1476, 1476, 1484, 1487, 1500, 1502, 1512, 1525, 1528, 1538, 1628, 1646, 1702, 2982, 2988, 3014, 3024, 3035, 3040, 3046, 3056, 3068, 3080, 3085, 3091, 3096, 3101, 3112, 3125, 3137, 3154, 3178, 3186, 3194, 3202, 3210, 3488, 3557
Zero-point energy: 11.035 eV
Entropy at 298.15 K (vibrations below 60 cm^-1 counted as 60): 643.5 J/(mol K)
Rotational constants (GHz): 0.569, 0.100, 0.090

47
CS[C@H]1NCC[C@H]1N[C@H]1C[C@H](/C=N/c2ccccc2)CCO1
C -2.059 -0.961 -3.924
N 1.916 2.722 3.743
N 1.867 0.323 0.987
H -2.101 -1.077 2.155
H -0.293 -3.055 -1.183
C 3.166 3.104 3.063
C 0.619 -0.194 0.550
H -4.727 -0.871 -6.009
S 2.596 0.060 4.047
C 1.563 1.401 3.296
H 1.988 2.780 4.748
C 0.830 -1.435 -0.302
H 1.019 2.158 1.387
C 3.145 2.299 1.754
H 3.173 4.179 2.892
C -1.443 0.231 -4.306
N -1.506 -1.805 -2.934
H 0.689 -1.369 3.704
H 0.111 0.592 -0.023
C 1.293 -1.081 4.560
H -2.419 -2.536 0.125
H -3.684 -2.305 -4.273
C 1.819 1.529 1.782
H 3.964 1.580 1.727
H -3.647 1.257 -6.670
C -1.426 -2.224 0.452
O -0.227 -0.511 1.669
C -1.131 -1.265 -1.844
C -3.808 -0.560 -5.533
H -1.528 1.943 -5.590
H 1.451 -1.177 -1.160
H 3.225 2.924 0.868
C -3.233 -1.365 -4.559
H 4.050 2.851 3.656
H -0.506 0.517 -3.848
H 0.669 -0.627 5.326
C -3.203 0.638 -5.903
H 1.382 -2.159 0.303
C -2.016 1.025 -5.294
H 0.532 1.152 3.532
C -1.514 -0.936 1.249
H -1.992 -0.141 0.662
H 1.785 -1.957 4.977
H -1.278 -0.192 -1.676
C -0.491 -2.072 -0.756
H -1.029 -3.004 1.105
H 2.411 -0.386 1.469

### CS[C@H]1NCC[C@H]1N[C@@H]1C[C@H](/C=N\c2ccccc2)CCO1, C17H25N3OS

Vibrational wavenumbers, cm⁻¹: 7, 15, 21, 28, 50, 57, 77, 90, 109, 125, 138, 156, 165, 187, 219, 220, 295, 302, 323, 361, 380, 400, 408, 412, 457, 505, 510, 520, 562, 586, 597, 629, 644, 676, 686, 710, 710, 747, 760, 782, 800, 806, 826, 849, 865, 890, 902, 916, 927, 941, 962, 979, 982, 986, 988, 991, 999, 1004, 1016, 1021, 1038, 1046, 1095, 1095, 1100, 1118, 1119, 1126, 1150, 1170, 1173, 1188, 1188, 1207, 1218, 1225, 1245, 1266, 1279, 1285, 1292, 1298, 1305, 1310, 1321, 1331, 1348, 1350, 1361, 1364, 1373, 1383, 1390, 1412, 1423, 1435, 1444, 1471, 1475, 1483, 1487, 1495, 1497, 1509, 1519, 1524, 1536, 1627, 1646, 1710, 2982, 2992, 3029, 3035, 3045, 3049, 3058, 3063, 3071, 3078, 3084, 3101, 3104, 3104, 3106, 3124, 3136, 3154, 3179, 3184, 3193, 3198, 3210, 3517, 3528
Zero-point energy: 11.038 eV
Entropy at 298.15 K (vibrations below 60 cm^-1 counted as 60): 641.0 J/(mol K)
Rotational constants (GHz): 0.601, 0.103, 0.101

47
CS[C@H]1NCC[C@H]1N[C@@H]1C[C@H](/C=N\c2ccccc2)CCO1
C -0.256 1.699 -0.965
C 0.641 2.780 -3.485
H -1.652 2.863 -5.977
C -0.479 3.177 -4.214
C 0.042 1.545 -5.916
C -1.977 -3.548 4.200
H -0.599 1.329 -1.935
H -2.145 2.697 -0.600
H -0.952 -1.079 3.226
C 0.592 0.609 -0.299
C 1.169 1.164 -5.195
C 2.088 -2.285 2.454
C -0.777 2.554 -5.421
C -0.261 -0.608 0.031
H -2.443 -4.529 4.178
H 2.724 -1.941 4.535
O -1.362 -0.225 0.862
H -0.191 1.065 -6.855
H -1.377 -3.440 5.100
H 1.037 1.001 0.618
N 0.969 3.436 -2.275
C -1.475 2.000 -0.093
N 0.624 -1.894 4.359
H 1.401 0.299 -0.960
C 0.565 2.936 -1.177
H -2.607 0.274 -0.705
H 1.091 -0.396 2.182
S -0.912 -3.428 2.756
C 0.868 -1.455 2.039
H -3.044 0.883 0.899
C 1.942 -2.454 3.978
H 2.353 1.494 -3.426
H 1.816 0.385 -5.573
H -0.666 -1.014 -0.904
H 0.854 3.470 -0.270
C -0.156 -1.815 3.135
H 3.017 -1.795 2.165
H -1.154 2.464 0.844
C 1.473 1.780 -3.986
H -2.749 -2.782 4.168
H 0.741 -0.956 4.723
N 0.500 -1.650 0.648
H 1.973 -3.506 4.253
C -2.211 0.711 0.221
H 2.050 -3.249 1.949
H -1.106 3.969 -3.830
H 0.021 -2.535 0.540